Conformers (computed, gas phase, atoms numbered as in the SMILES, hydrogens last, from a machine-learned potential, ±0.004 eV):

**CC/C=N/CN**

{"conformer": "1", "shape": "C1-C2-C3-N4 -119°; C3-N4-C5-N6 -125°; N4-C5-N6-H15 59°", "delta_e_ev": 0.000}
{"conformer": "2", "shape": "C1-C2-C3-N4 1°; C3-N4-C5-N6 179°; N4-C5-N6-H15 -58°", "delta_e_ev": 0.052}
{"conformer": "3", "shape": "C1-C2-C3-N4 -1°; C3-N4-C5-N6 121°; N4-C5-N6-H15 174°", "delta_e_ev": 0.085}
{"conformer": "4", "shape": "C1-C2-C3-N4 118°; C3-N4-C5-N6 120°; N4-C5-N6-H15 55°", "delta_e_ev": 0.100}
{"conformer": "5", "shape": "C1-C2-C3-N4 -119°; C3-N4-C5-N6 120°; N4-C5-N6-H15 171°", "delta_e_ev": 0.103}

16
CC/C=N/CN conformer 1, 0.000 eV
C -0.199 -2.416 -0.634
C -1.137 -1.222 -0.479
C -0.381 0.066 -0.486
N -0.394 0.873 0.493
C 0.414 2.082 0.361
N 1.362 2.250 1.438
H 0.484 -2.481 0.212
H -0.759 -3.347 -0.690
H 0.398 -2.330 -1.543
H -1.703 -1.284 0.448
H -1.849 -1.211 -1.308
H 0.214 0.278 -1.386
H -0.267 2.932 0.371
H 0.961 2.093 -0.589
H 1.987 1.455 1.470
H 0.869 2.263 2.321

16
CC/C=N/CN conformer 2, 0.052 eV
C 2.287 -0.146 -0.216
C 1.506 -0.272 1.079
C 0.025 -0.129 0.917
N -0.525 0.062 -0.209
C -1.990 0.177 -0.210
N -2.555 0.419 -1.513
H 1.973 -0.902 -0.931
H 2.117 0.825 -0.676
H 3.353 -0.263 -0.029
H 1.696 -1.239 1.554
H 1.836 0.475 1.807
H -0.569 -0.202 1.838
H -2.420 -0.746 0.181
H -2.288 0.994 0.449
H -2.167 1.272 -1.897
H -2.281 -0.323 -2.143

16
CC/C=N/CN conformer 3, 0.085 eV
C 2.356 -0.001 -0.169
C 1.347 0.002 -1.303
C -0.075 0.128 -0.859
N -0.408 0.214 0.361
C -1.822 0.323 0.651
N -2.191 -0.796 1.504
H 2.155 -0.816 0.523
H 3.366 -0.114 -0.559
H 2.303 0.925 0.399
H 1.426 -0.916 -1.893
H 1.553 0.815 -2.004
H -0.833 0.137 -1.652
H -2.435 0.279 -0.258
H -1.975 1.301 1.120
H -3.153 -0.704 1.803
H -1.614 -0.777 2.336

16
CC/C=N/CN conformer 4, 0.100 eV
C -1.209 0.155 -2.250
C 0.172 -0.267 -1.753
C 0.431 0.255 -0.379
N 0.630 -0.510 0.612
C 0.841 0.119 1.899
N -0.210 -0.340 2.796
H -1.989 -0.261 -1.614
H -1.313 1.240 -2.243
H -1.378 -0.191 -3.268
H 0.266 -1.351 -1.733
H 0.936 0.127 -2.428
H 0.416 1.347 -0.257
H 1.848 -0.160 2.227
H 0.789 1.213 1.839
H -0.206 -1.352 2.812
H -0.025 -0.024 3.739

**C[P@](CC(=O)O[C@H](C=O)/N=C(/CO)n1cncn1)[C@@H]1C[C@H](C)C1**

{"conformer": "1", "shape": "C1-P2-C3-C4 -51°; P2-C3-C4-O5 -84°; C3-C4-O6-C7 -174°; C4-O6-C7-C8 -163°; O6-C7-C8-O9 -131°", "delta_e_ev": 0.000}
{"conformer": "2", "shape": "C1-P2-C3-C4 63°; P2-C3-C4-O5 -99°; C3-C4-O6-C7 -168°; C4-O6-C7-C8 -172°; O6-C7-C8-O9 156°; hydrogen bond O13-H···N10 2.02 Å", "delta_e_ev": 0.040}
{"conformer": "3", "shape": "C1-P2-C3-C4 -43°; P2-C3-C4-O5 85°; C3-C4-O6-C7 -175°; C4-O6-C7-C8 -84°; O6-C7-C8-O9 -121°", "delta_e_ev": 0.105}
{"conformer": "4", "shape": "C1-P2-C3-C4 95°; P2-C3-C4-O5 110°; C3-C4-O6-C7 180°; C4-O6-C7-C8 -158°; O6-C7-C8-O9 -131°", "delta_e_ev": 0.130}
{"conformer": "5", "shape": "C1-P2-C3-C4 76°; P2-C3-C4-O5 -18°; C3-C4-O6-C7 -179°; C4-O6-C7-C8 -161°; O6-C7-C8-O9 -133°", "delta_e_ev": 0.141}

**C[P@](CC(=O)O[C@H](C=O)/N=C(\CO)n1cncn1)[C@@H]1C[C@H](C)C1**

{"conformer": "1", "shape": "C1-P2-C3-C4 -40°; P2-C3-C4-O5 -76°; C3-C4-O6-C7 -170°; C4-O6-C7-C8 -133°; O6-C7-C8-O9 -120°; hydrogen bond O13-H···N18 2.08 Å", "delta_e_ev": 0.000}
{"conformer": "2", "shape": "C1-P2-C3-C4 -43°; P2-C3-C4-O5 -81°; C3-C4-O6-C7 -173°; C4-O6-C7-C8 -59°; O6-C7-C8-O9 -55°; hydrogen bond O13-H···N18 2.12 Å", "delta_e_ev": 0.084}
{"conformer": "3", "shape": "C1-P2-C3-C4 167°; P2-C3-C4-O5 -119°; C3-C4-O6-C7 -175°; C4-O6-C7-C8 -67°; O6-C7-C8-O9 159°; hydrogen bond O13-H···N18 2.09 Å", "delta_e_ev": 0.145}
{"conformer": "4", "shape": "C1-P2-C3-C4 72°; P2-C3-C4-O5 79°; C3-C4-O6-C7 179°; C4-O6-C7-C8 -74°; O6-C7-C8-O9 -16°; hydrogen bond O13-H···N18 2.15 Å", "delta_e_ev": 0.147}
{"conformer": "5", "shape": "C1-P2-C3-C4 -44°; P2-C3-C4-O5 -83°; C3-C4-O6-C7 -172°; C4-O6-C7-C8 -59°; O6-C7-C8-O9 -55°; hydrogen bond O13-H···O9 2.00 Å", "delta_e_ev": 0.154}

**C[P@](CC(=O)O[C@@H](C=O)/N=C(/CO)n1cncn1)[C@@H]1C[C@H](C)C1**

{"conformer": "1", "shape": "C1-P2-C3-C4 -57°; P2-C3-C4-O5 -87°; C3-C4-O6-C7 176°; C4-O6-C7-C8 63°; O6-C7-C8-O9 -160°; hydrogen bond O13-H···N10 2.02 Å", "delta_e_ev": 0.000}
{"conformer": "2", "shape": "C1-P2-C3-C4 -173°; P2-C3-C4-O5 88°; C3-C4-O6-C7 -180°; C4-O6-C7-C8 83°; O6-C7-C8-O9 -11°; hydrogen bond O13-H···N10 1.99 Å", "delta_e_ev": 0.074}
{"conformer": "3", "shape": "C1-P2-C3-C4 -36°; P2-C3-C4-O5 92°; C3-C4-O6-C7 -158°; C4-O6-C7-C8 82°; O6-C7-C8-O9 -19°; hydrogen bond O13-H···N18 2.10 Å", "delta_e_ev": 0.088}
{"conformer": "4", "shape": "C1-P2-C3-C4 64°; P2-C3-C4-O5 -100°; C3-C4-O6-C7 -173°; C4-O6-C7-C8 81°; O6-C7-C8-O9 -16°", "delta_e_ev": 0.153}
{"conformer": "5", "shape": "C1-P2-C3-C4 57°; P2-C3-C4-O5 -114°; C3-C4-O6-C7 -173°; C4-O6-C7-C8 116°; O6-C7-C8-O9 -38°; hydrogen bond O13-H···N10 2.02 Å", "delta_e_ev": 0.173}

**CNCN(c1nc(C(C)(C)C)cc(OC)c1[N+](=O)[O-])[C@H](N)C(C)=O**

{"conformer": "1", "shape": "C1-N2-C3-N4 -175°; N2-C3-N4-C5 -129°; C3-N4-C5-N6 -147°; N6-C7-C8-C9 118°; C12-C13-O14-C15 -1°; hydrogen bond N2-H···O19 2.24 Å; hydrogen bond N21-H···N6 2.27 Å", "delta_e_ev": 0.000}
{"conformer": "2", "shape": "C1-N2-C3-N4 77°; N2-C3-N4-C5 30°; C3-N4-C5-N6 -140°; N6-C7-C8-C9 -180°; C12-C13-O14-C15 0°", "delta_e_ev": 0.033}
{"conformer": "3", "shape": "C1-N2-C3-N4 52°; N2-C3-N4-C5 38°; C3-N4-C5-N6 -148°; N6-C7-C8-C9 179°; C12-C13-O14-C15 0°; hydrogen bond N2-H···O19 2.18 Å", "delta_e_ev": 0.079}
{"conformer": "4", "shape": "C1-N2-C3-N4 -78°; N2-C3-N4-C5 -44°; C3-N4-C5-N6 151°; N6-C7-C8-C9 -62°; C12-C13-O14-C15 0°", "delta_e_ev": 0.118}
{"conformer": "5", "shape": "C1-N2-C3-N4 174°; N2-C3-N4-C5 -88°; C3-N4-C5-N6 8°; N6-C7-C8-C9 1°; C12-C13-O14-C15 0°", "delta_e_ev": 0.195}

**N[C@]12CC[C@H]([N+](=O)[O-])CC[C@@H]1SC2**

{"conformer": "1", "shape": "H14-N1-C2-C3 -178°; C4-C5-N6-O7 -64°", "delta_e_ev": 0.000}
{"conformer": "2", "shape": "H14-N1-C2-C3 64°; C4-C5-N6-O7 -66°", "delta_e_ev": 0.034}
{"conformer": "3", "shape": "H14-N1-C2-C3 -57°; C4-C5-N6-O7 -157°", "delta_e_ev": 0.049}
{"conformer": "4", "shape": "H14-N1-C2-C3 179°; C4-C5-N6-O7 -125°; hydrogen bond N1-H···O7 2.23 Å", "delta_e_ev": 0.107}
{"conformer": "5", "shape": "H14-N1-C2-C3 -71°; C4-C5-N6-O7 116°", "delta_e_ev": 0.141}